# Computed bond lengths and angles of C#CCCOC(=O)/C=C\c1ccc(F)cc1 (gas phase, atoms numbered as in the SMILES, hydrogens last)

bond	length (Å)
C1#C2	1.205
C2-C3	1.460
C3-C4	1.523
C4-O5	1.432
O5-C6	1.351
C6=O7	1.209
C6-C8	1.472
C8=C9	1.349
C9-C10	1.463
C10:C11	1.402
C11:C12	1.388
C12:C13	1.384
C13-F14	1.341
C13:C15	1.382
C15:C16	1.386
C16:C10	1.403

angle	value (degrees)
C1-C2-C3	178.0
C2-C3-C4	110.6
C3-C4-O5	110.6
C4-O5-C6	115.7
O5-C6-O7	122.5
O5-C6-C8	108.7
O7-C6-C8	128.8
C6-C8-C9	130.9
C8-C9-C10	135.9
C9-C10-C11	126.2
C9-C10-C16	115.6
C11-C10-C16	118.1
C10-C11-C12	120.6
C11-C12-C13	119.2